**Enthalpies of isomers, computed (gas phase, 298.15 K)**

C9H16BrN (±0.2 kcal/mol):

isomer: relative enthalpy (kcal/mol)
C=C[C@H](Br)N/C=C/C(C)(C)C: 0.0
C=C[C@H](Br)N/C=C\C(C)(C)C: 2.6

C10H11NO2 (±0.2 kcal/mol):

C/C(=C\c1ccc(C)cc1)[N+](=O)[O-]: 0.0
C/C(=C/c1ccc(C)cc1)[N+](=O)[O-]: 3.6

C14H12ClNO2 (±0.8 kcal/mol):

Cc1ccc(N(C(=O)O)c2ccc(Cl)cc2)cc1: 0.0
O=C(O)N(Cc1ccccc1)c1ccc(Cl)cc1: 1.2
O=C(O)[C@H](Nc1ccccc1)c1ccc(Cl)cc1: 5.8
O=[N+]([O-])c1ccc([C@H](CCl)c2ccccc2)cc1: 75.9